Geometry, calculated (isolated molecules, Å, at the energy minimum):

CN(CN)C(=O)CC(F)(F)F, C5H9F3N2O:

Rotational constants (GHz): 1.931, 0.691, 0.635

20
CN(CN)C(=O)CC(F)(F)F C5H9F3N2O
C -0.36 0.18 1.67
N -0.74 0.41 0.28
C -2.13 0.12 -0.08
N -2.37 -1.17 -0.67
C 0.11 0.63 -0.75
O -0.28 0.64 -1.91
C 1.58 0.88 -0.47
C 2.39 -0.39 -0.46
F 3.69 -0.13 -0.25
F 2.30 -1.07 -1.60
F 2.01 -1.23 0.53
H -1.02 0.75 2.32
H -0.46 -0.88 1.92
H 0.66 0.47 1.86
H -2.45 0.88 -0.78
H -2.71 0.21 0.83
H -1.86 -1.24 -1.54
H -2.07 -1.92 -0.07
H 1.77 1.40 0.47
H 1.95 1.48 -1.29

CN(CN)C(=O)CC(N)=O, C5H11N3O2:

Rotational constants (GHz): 2.112, 0.877, 0.770

21
CN(CN)C(=O)CC(N)=O C5H11N3O2
C -1.49 -0.37 1.13
N -0.38 -0.91 0.36
C 0.44 -1.96 0.97
N 1.63 -1.52 1.65
C 0.06 -0.39 -0.80
O 1.12 -0.74 -1.32
C -0.78 0.69 -1.47
C -0.24 2.06 -1.10
N 1.05 2.25 -1.48
O -0.91 2.90 -0.54
H -2.42 -0.91 0.94
H -1.64 0.69 0.92
H -1.25 -0.46 2.19
H -0.20 -2.49 1.68
H 0.73 -2.64 0.18
H 1.42 -0.86 2.38
H 2.25 -1.07 0.98
H -0.67 0.53 -2.54
H -1.83 0.66 -1.20
H 1.51 3.09 -1.17
H 1.60 1.46 -1.76